Reaction enthalpies from bond strengths, computed (gas phase, 298.15 K, bond dissociation enthalpies in kcal/mol, ±0.5 kcal/mol):

CC(C)C(C)(C)CC#N + [H][H] (hydrogen) -> CC#N (acetonitrile) + CC(C)C(C)C
Broken: C-C in CC(C)C(C)(C)CC#N 80.7, H-H in [H][H] (hydrogen) 104.1
Formed: C-H in CC#N (acetonitrile) 96.3, C-H in CC(C)C(C)C 96.6
ΔH = 184.8 - 192.9 = -8.1 kcal/mol